**Bond strengths, computed (isolated molecules, 298.15 K, some bonds left out, machine-learned potential, ±2 kJ/mol)**

CNC(=O)OCC(N)=O

bond: radicals formed | bond dissociation enthalpy (kJ/mol)
C-N: [CH3] + [NH]C(=O)OCC(N)=O | 401
C-N: C[NH] + NC(=O)CO[C]=O | 430
C-O: CN[C]=O + NC(=O)C[O] | 409
C-O: CNC([O])=O + [CH2]C(N)=O | 357
C-C: [CH2]OC(=O)NC + N[C]=O | 360
C-N: CNC(=O)OC[C]=O + [NH2] | 419
C-H: [CH2]NC(=O)OCC(N)=O + [H] | 395
N-H: C[N]C(=O)OCC(N)=O + [H] | 451
C-H: CNC(=O)O[CH]C(N)=O + [H] | 393
N-H: CNC(=O)OCC([NH])=O + [H] | 480

C=C(Cl)C=CC(N)=O

C-Cl: C=[C]C=CC(N)=O + [Cl] | 350
C-C: C=[C]Cl + [CH]=CC(N)=O | 482
C-C: [CH]=CC(=C)Cl + N[C]=O | 424
C-N: C=C(Cl)C=C[C]=O + [NH2] | 386
C-H: [CH]=C(Cl)C=CC(N)=O + [H] | 473
C-H: C=C(Cl)[C]=CC(N)=O + [H] | 441
C-H: C=C(Cl)C=[C]C(N)=O + [H] | 467
N-H: C=C(Cl)C=CC([NH])=O + [H] | 469

CC(O)CO[N+](=O)[O-]

C-C: [CH3] + O=[N+]([O-])OC[CH]O | 358
C-O: C[CH]CO[N+](=O)[O-] + [OH] | 401
C-C: C[CH]O + [CH2]O[N+](=O)[O-] | 366
C-O: [CH2]C(C)O + [O][N+](=O)[O-] | 352
C-H: [CH2]C(O)CO[N+](=O)[O-] + [H] | 432
C-H: C[C](O)CO[N+](=O)[O-] + [H] | 395
O-H: CC([O])CO[N+](=O)[O-] + [H] | 453
N-O: CC(O)C[O] + O=[N+][O-] | 170

C=CCC(O)C=COC

C-C: [CH]=C + [CH2]C(O)C=COC | 426
C-C: [CH2]C=C + COC=C[CH]O | 234
C-O: C=CC[CH]C=COC + [OH] | 348
C-C: C=CC[CH]O + [CH]=COC | 410
C-O: [CH]=CC(O)CC=C + C[O] | 424
C-O: C=CCC(O)C=C[O] + [CH3] | 255
C-H: [CH]=CCC(O)C=COC + [H] | 466
C-H: C=[C]CC(O)C=COC + [H] | 452
C-H: C=C[CH]C(O)C=COC + [H] | 361
C-H: C=CC[C](O)C=COC + [H] | 340
O-H: C=CCC([O])C=COC + [H] | 446
C-H: C=CCC(O)[C]=COC + [H] | 466
C-H: C=CCC(O)C=[C]OC + [H] | 460
C-H: [CH2]OC=CC(O)CC=C + [H] | 412